**Conformers, computed (isolated molecules, atoms numbered as in the SMILES, hydrogens last, machine-learned potential, ±0.4 kJ/mol)**

**CNc1cccc(SC)c1OC(=O)[C@@H]1CCC[C@H](N(C)C)[C@@H]1C**

conformer  shape                                                                                                                                                                                               relative energy (kJ/mol)
1          C1-N2-C3-C4 -20°; C6-C7-S8-C9 9°; C7-C10-O11-C12 88°; C10-O11-C12-O13 9°; O11-C12-C14-C15 -40°; C12 on C14 equatorial; N19 on C18 equatorial; C23 on C22 axial                                      0.0
2          C1-N2-C3-C4 -16°; C6-C7-S8-C9 -73°; C7-C10-O11-C12 -80°; C10-O11-C12-O13 8°; O11-C12-C14-C15 19°; C12 on C14 equatorial; N19 on C18 equatorial; C23 on C22 axial                                    0.0
3          C1-N2-C3-C4 7°; C6-C7-S8-C9 108°; C7-C10-O11-C12 -115°; C10-O11-C12-O13 -10°; O11-C12-C14-C15 -6°; C12 on C14 equatorial; N19 on C18 equatorial; C23 on C22 axial; hydrogen bond N2-H···O13 2.11 Å  10.5
4          C1-N2-C3-C4 -137°; C6-C7-S8-C9 74°; C7-C10-O11-C12 74°; C10-O11-C12-O13 12°; O11-C12-C14-C15 -22°; C12 on C14 equatorial; N19 on C18 equatorial; C23 on C22 axial                                   10.8
5          C1-N2-C3-C4 17°; C6-C7-S8-C9 -112°; C7-C10-O11-C12 82°; C10-O11-C12-O13 5°; O11-C12-C14-C15 -37°; C12 on C14 equatorial; N19 on C18 equatorial; C23 on C22 axial                                    11.8

**CNc1cccc(SC)c1OC(=O)[C@@H]1CCC[C@H](N(C)C)[C@H]1C**

conformer  shape                                                                                                                                                                   relative energy (kJ/mol)
1          C1-N2-C3-C4 -19°; C6-C7-S8-C9 72°; C7-C10-O11-C12 73°; C10-O11-C12-O13 6°; O11-C12-C14-C15 66°; C12 on C14 equatorial; N19 on C18 equatorial; C23 on C22 equatorial     0.0
2          C1-N2-C3-C4 -20°; C6-C7-S8-C9 -115°; C7-C10-O11-C12 88°; C10-O11-C12-O13 5°; O11-C12-C14-C15 -86°; C12 on C14 equatorial; N19 on C18 equatorial; C23 on C22 equatorial  3.5
3          C1-N2-C3-C4 -7°; C6-C7-S8-C9 5°; C7-C10-O11-C12 114°; C10-O11-C12-O13 6°; O11-C12-C14-C15 -91°; hydrogen bond N2-H···O13 2.17 Å                                         23.0
4          C1-N2-C3-C4 15°; C6-C7-S8-C9 7°; C7-C10-O11-C12 90°; C10-O11-C12-O13 2°; O11-C12-C14-C15 -86°                                                                           23.4
5          C1-N2-C3-C4 -19°; C6-C7-S8-C9 73°; C7-C10-O11-C12 78°; C10-O11-C12-O13 3°; O11-C12-C14-C15 71°                                                                          23.6

**N#CCOC(=O)[C@@H](N)[N+](=O)[O-]**

conformer  shape                                                                                       relative energy (kJ/mol)
1          C2-C3-O4-C5 79°; C3-O4-C5-O6 -2°; O4-C5-C7-N8 134°; C5-C7-N8-H15 173°; C5-C7-N9-O10 -142°   0.0
2          C2-C3-O4-C5 -175°; C3-O4-C5-O6 2°; O4-C5-C7-N8 -58°; C5-C7-N8-H15 -177°; C5-C7-N9-O10 38°   3.0
3          C2-C3-O4-C5 79°; C3-O4-C5-O6 -4°; O4-C5-C7-N8 -178°; C5-C7-N8-H15 7°; C5-C7-N9-O10 137°     10.4
4          C2-C3-O4-C5 -176°; C3-O4-C5-O6 2°; O4-C5-C7-N8 -17°; C5-C7-N8-H15 -178°; C5-C7-N9-O10 -57°  11.7
5          C2-C3-O4-C5 -78°; C3-O4-C5-O6 1°; O4-C5-C7-N8 -18°; C5-C7-N8-H15 -179°; C5-C7-N9-O10 -62°   11.9

**COC(=O)c1cccc(N(C)C)c1C(=O)O**

conformer  shape                                                                                            relative energy (kJ/mol)
1          C1-O2-C3-O4 -12°; O2-C3-C5-C6 111°; C8-C9-N10-C11 91°; C9-C13-C14-O15 160°; C13-C14-O16-H29 10°  0.0
2          C1-O2-C3-O4 -12°; O2-C3-C5-C6 106°; C8-C9-N10-C11 74°; C9-C13-C14-O15 168°; C13-C14-O16-H29 6°   0.4
3          C1-O2-C3-O4 0°; O2-C3-C5-C6 -1°; C8-C9-N10-C11 98°; C9-C13-C14-O15 84°; C13-C14-O16-H29 -179°    4.0
4          C1-O2-C3-O4 1°; O2-C3-C5-C6 -173°; C8-C9-N10-C11 96°; C9-C13-C14-O15 83°; C13-C14-O16-H29 178°   5.6

**OCCCCl**

conformer  shape                                                    relative energy (kJ/mol)
1          H6-O1-C2-C3 171°; O1-C2-C3-C4 -62°; C2-C3-C4-Cl5 -66°    0.0
2          H6-O1-C2-C3 -86°; O1-C2-C3-C4 53°; C2-C3-C4-Cl5 56°      1.4
3          H6-O1-C2-C3 -71°; O1-C2-C3-C4 -61°; C2-C3-C4-Cl5 -68°    3.3
4          H6-O1-C2-C3 -179°; O1-C2-C3-C4 -61°; C2-C3-C4-Cl5 -178°  3.5
5          H6-O1-C2-C3 -69°; O1-C2-C3-C4 -61°; C2-C3-C4-Cl5 179°    4.5

**C#C[C@@H]1C[C@H](C=O)OC1=O**

conformer  shape              relative energy (kJ/mol)
1          C4-C5-C6-O7 60°    0.0
2          C4-C5-C6-O7 89°    1.1
3          C4-C5-C6-O7 -115°  9.8
4          C4-C5-C6-O7 -110°  11.6